**Bond dissociation enthalpies (computed, gas phase, 298.15 K, some bonds left out, from a machine-learned potential, ±0.5 kcal/mol)**

**BrCCc1cccc(C2CC2)c1**

| bond | radicals formed | bond dissociation enthalpy (kcal/mol) |
| --- | --- | --- |
| C-Br | bromine atom, [Br] + [CH2]Cc1cccc(C2CC2)c1 | 71.9 |
| C-C | [CH2]Br + [CH2]c1cccc(C2CC2)c1 | 78.1 |
| C-H | BrC[CH]c1cccc(C2CC2)c1 + hydrogen atom, [H] | 86.9 |
| C-H | BrCCc1cccc([C]2CC2)c1 + hydrogen atom, [H] | 97.7 |
| C-H | Br[CH]Cc1cccc(C2CC2)c1 + hydrogen atom, [H] | 99.4 |
| C-C | [CH2]CBr + [c]1cccc(C2CC2)c1 | 100.9 |
| C-H | BrCCc1cccc(C2[CH]C2)c1 + hydrogen atom, [H] | 108.2 |
| C-H | BrCCc1[c]c(C2CC2)ccc1 + hydrogen atom, [H] | 112.1 |
| C-H | BrCCc1c[c]cc(C2CC2)c1 + hydrogen atom, [H] | 112.5 |
| C-C | BrCCc1c[c]ccc1 + [CH]1CC1 | 112.7 |
| C-H | BrCCc1cc[c]c(C2CC2)c1 + hydrogen atom, [H] | 112.9 |
| C-H | BrCCc1[c]ccc(C2CC2)c1 + hydrogen atom, [H] | 113.1 |

**CC(=O)Oc1ccc(O)[nH]1**

| bond | radicals formed | bond dissociation enthalpy (kcal/mol) |
| --- | --- | --- |
| C-O | acetyl radical, C[C]=O + [O]c1ccc(O)[nH]1 | 53.6 |
| O-H | CC(=O)Oc1ccc([O])[nH]1 + hydrogen atom, [H] | 65.7 |
| N-H | CC(=O)OC1=CC=C(O)[N]1 + hydrogen atom, [H] | 74.4 |
| C-C | methyl radical, [CH3] + O=[C]Oc1ccc(O)[nH]1 | 95.5 |
| C-H | [CH2]C(=O)Oc1ccc(O)[nH]1 + hydrogen atom, [H] | 97.7 |
| C-O | CC([O])=O + Oc1cc[c][nH]1 | 105.6 |
| C-O | CC(=O)Oc1cc[c][nH]1 + hydroxyl radical, [OH] | 114.9 |
| C-H | CC(=O)Oc1c[c]c(O)[nH]1 + hydrogen atom, [H] | 120.4 |
| C-H | CC(=O)Oc1[c]cc(O)[nH]1 + hydrogen atom, [H] | 120.8 |

**CS(=O)(=O)CS(=O)(=O)NCc1ccccc1**

| bond | radicals formed | bond dissociation enthalpy (kcal/mol) |
| --- | --- | --- |
| C-S | C[S](=O)=O + [CH2]S(=O)(=O)NCc1ccccc1 | 74.2 |
| C-S | methyl radical, [CH3] + O=[S](=O)CS(=O)(=O)NCc1ccccc1 | 75.3 |
| C-S | [CH2]S(C)(=O)=O + O=[S](=O)NCc1ccccc1 | 77.3 |
| N-S | CS(=O)(=O)C[S](=O)=O + [NH]Cc1ccccc1 | 82.5 |
| C-N | CS(=O)(=O)CS([NH])(=O)=O + benzyl radical, [CH2]c1ccccc1 | 83.0 |
| C-H | CS(=O)(=O)CS(=O)(=O)N[CH]c1ccccc1 + hydrogen atom, [H] | 85.9 |
| C-C | [CH2]NS(=O)(=O)CS(C)(=O)=O + phenyl radical, [c]1ccccc1 | 100.5 |
| C-H | CS(=O)(=O)[CH]S(=O)(=O)NCc1ccccc1 + hydrogen atom, [H] | 102.7 |
| N-H | CS(=O)(=O)CS(=O)(=O)[N]Cc1ccccc1 + hydrogen atom, [H] | 108.0 |
| C-H | CS(=O)(=O)CS(=O)(=O)NCc1cc[c]cc1 + hydrogen atom, [H] | 113.1 |
| C-H | CS(=O)(=O)CS(=O)(=O)NCc1[c]cccc1 + hydrogen atom, [H] | 113.2 |
| C-H | CS(=O)(=O)CS(=O)(=O)NCc1c[c]ccc1 + hydrogen atom, [H] | 113.3 |

**O=[N+]([O-])Nc1ccc(F)cc1**

| bond | radicals formed | bond dissociation enthalpy (kcal/mol) |
| --- | --- | --- |
| N-N | O=[N+][O-] + [NH]c1ccc(F)cc1 | 34.1 |
| N-H | O=[N+]([O-])[N]c1ccc(F)cc1 + hydrogen atom, [H] | 87.5 |
| C-N | [NH][N+](=O)[O-] + Fc1cc[c]cc1 | 102.5 |
| C-H | O=[N+]([O-])Nc1[c]cc(F)cc1 + hydrogen atom, [H] | 114.7 |
| C-H | O=[N+]([O-])Nc1c[c]c(F)cc1 + hydrogen atom, [H] | 115.7 |
| C-F | O=[N+]([O-])Nc1cc[c]cc1 + fluorine atom, [F] | 126.5 |

**CC(C)(C)C(N)C(=O)OCC=O**

| bond | radicals formed | bond dissociation enthalpy (kcal/mol) |
| --- | --- | --- |
| C-C | tert-butyl radical, C[C](C)C + N[CH]C(=O)OCC=O | 66.9 |
| C-N | CC(C)(C)[CH]C(=O)OCC=O + amino radical, [NH2] | 80.7 |
| C-H | CC(C)(C)[C](N)C(=O)OCC=O + hydrogen atom, [H] | 80.9 |
| C-C | [CH2]OC(=O)C(N)C(C)(C)C + formyl radical, [CH]=O | 81.1 |
| C-C | methyl radical, [CH3] + C[C](C)C(N)C(=O)OCC=O | 86.6 |
| C-C | CC(C)(C)[CH]N + O=[C]OCC=O | 88.4 |
| C-H | CC(C)(C)C(N)C(=O)O[CH]C=O + hydrogen atom, [H] | 88.6 |
| C-H | CC(C)(C)C(N)C(=O)OC[C]=O + hydrogen atom, [H] | 89.5 |
| C-O | CC(C)(C)C(N)[C]=O + [O]CC=O | 99.2 |
| N-H | CC(C)(C)C([NH])C(=O)OCC=O + hydrogen atom, [H] | 101.6 |
| C-H | [CH2]C(C)(C)C(N)C(=O)OCC=O + hydrogen atom, [H] | 102.2 |

**c1cc2nnncc2c2c1CC2**

| bond | radicals formed | bond dissociation enthalpy (kcal/mol) |
| --- | --- | --- |
| C-H | [CH]1Cc2ccc3nnncc3c21 + hydrogen atom, [H] | 91.5 |
| C-H | [CH]1Cc2c1ccc1nnncc21 + hydrogen atom, [H] | 92.6 |
| C-H | [c]1cc2nnncc2c2c1CC2 + hydrogen atom, [H] | 112.9 |
| C-H | [c]1cc2c(c3cnnnc13)CC2 + hydrogen atom, [H] | 115.3 |